# Conformers (computed, gas phase, atoms numbered as in the SMILES, hydrogens last, machine-learned potential, ±0.1 kcal/mol)

## C=CC[C@H](C)OC(=O)Cc1ccc(N)cc1

conformer,shape,relative energy (kcal/mol)
1,C1-C2-C3-C4 -117°; C2-C3-C4-C5 -180°; C3-C4-O6-C7 -99°; C4-O6-C7-O8 -5°; O6-C7-C9-C10 -86°,0.00
2,C1-C2-C3-C4 -118°; C2-C3-C4-C5 62°; C3-C4-O6-C7 -76°; C4-O6-C7-O8 -8°; O6-C7-C9-C10 -74°,0.18
3,C1-C2-C3-C4 118°; C2-C3-C4-C5 -71°; C3-C4-O6-C7 -81°; C4-O6-C7-O8 -5°; O6-C7-C9-C10 -84°,0.78
4,C1-C2-C3-C4 -121°; C2-C3-C4-C5 -177°; C3-C4-O6-C7 -154°; C4-O6-C7-O8 -4°; O6-C7-C9-C10 -85°,0.92

## COc1oncc1CO

conformer,shape,relative energy (kcal/mol)
1,C1-O2-C3-O4 -1°; C6-C7-C8-O9 -64°; C7-C8-O9-H16 -54°,0.00
2,C1-O2-C3-O4 -171°; C6-C7-C8-O9 -110°; C7-C8-O9-H16 50°,0.97
3,C1-O2-C3-O4 0°; C6-C7-C8-O9 -1°; C7-C8-O9-H16 180°,1.79
4,C1-O2-C3-O4 180°; C6-C7-C8-O9 -103°; C7-C8-O9-H16 173°,2.25
5,C1-O2-C3-O4 -177°; C6-C7-C8-O9 -80°; C7-C8-O9-H16 -33°,2.83

## CC(=O)C[C@H]1N[C@H]1CC(C)=O

conformer,shape,relative energy (kcal/mol)
1,C1-C2-C4-C5 169°; C2-C4-C5-N6 -158°; N6-C7-C8-C9 138°; C7-C8-C9-C10 56°,0.00
2,C1-C2-C4-C5 -169°; C2-C4-C5-N6 91°; N6-C7-C8-C9 148°; C7-C8-C9-C10 173°,1.63
3,C1-C2-C4-C5 80°; C2-C4-C5-N6 -15°; N6-C7-C8-C9 138°; C7-C8-C9-C10 -168°,1.77
4,C1-C2-C4-C5 -56°; C2-C4-C5-N6 -140°; N6-C7-C8-C9 161°; C7-C8-C9-C10 -170°,1.79
5,C1-C2-C4-C5 148°; C2-C4-C5-N6 -179°; N6-C7-C8-C9 143°; C7-C8-C9-C10 157°,1.91

## C1CCC(CC[C@H]2C[C@H]3COCC[C@H]23)C1

conformer,shape,relative energy (kcal/mol)
1,C3-C4-C5-C6 -64°; C4-C5-C6-C7 -178°; C5-C6-C7-C8 -171°; C8 on C9 equatorial; C7 on C14 equatorial,0.00
2,C3-C4-C5-C6 -60°; C4-C5-C6-C7 -59°; C5-C6-C7-C8 -165°; C8 on C9 equatorial; C7 on C14 equatorial,0.02
3,C3-C4-C5-C6 180°; C4-C5-C6-C7 179°; C5-C6-C7-C8 -172°; C8 on C9 equatorial; C7 on C14 equatorial,0.06

## C1CCC(CC[C@H]2C[C@@H]3COCC[C@H]23)C1

conformer,shape,relative energy (kcal/mol)
1,C3-C4-C5-C6 179°; C4-C5-C6-C7 -178°; C5-C6-C7-C8 -171°,0.00
2,C3-C4-C5-C6 -180°; C4-C5-C6-C7 179°; C5-C6-C7-C8 -172°,0.08
3,C3-C4-C5-C6 61°; C4-C5-C6-C7 63°; C5-C6-C7-C8 71°,1.16
4,C3-C4-C5-C6 -63°; C4-C5-C6-C7 -171°; C5-C6-C7-C8 76°,1.99
5,C3-C4-C5-C6 179°; C4-C5-C6-C7 -178°; C5-C6-C7-C8 -51°,2.25

## C1CCC(CC[C@H]2C[C@@H]3COCC[C@@H]23)C1

conformer,shape,relative energy (kcal/mol)
1,C3-C4-C5-C6 -65°; C4-C5-C6-C7 -179°; C5-C6-C7-C8 -175°; C8 on C9 equatorial; C7 on C14 equatorial,0.00
2,C3-C4-C5-C6 -62°; C4-C5-C6-C7 -179°; C5-C6-C7-C8 76°; C8 on C9 equatorial; C7 on C14 equatorial,0.41
3,C3-C4-C5-C6 -63°; C4-C5-C6-C7 -66°; C5-C6-C7-C8 88°; C8 on C9 equatorial; C7 on C14 equatorial,1.20
4,C3-C4-C5-C6 54°; C4-C5-C6-C7 171°; C5-C6-C7-C8 -176°; C8 on C9 equatorial; C7 on C14 equatorial,1.23
5,C3-C4-C5-C6 60°; C4-C5-C6-C7 177°; C5-C6-C7-C8 76°; C8 on C9 equatorial; C7 on C14 equatorial,1.72